Bond lengths and angles (calculated, isolated molecules, atoms numbered as in the SMILES, hydrogens last)

CC[C@H]1CC[C@H](B(O)O)[C@@H](NS(=O)(=O)C2CCCCCCC2)N1

| bond | length (Å) |
| --- | --- |
| C1-C2 | 1.522 |
| C2-C3 | 1.521 |
| C3-C4 | 1.526 |
| C4-C5 | 1.525 |
| C5-C6 | 1.535 |
| C6-B7 | 1.589 |
| B7-O8 | 1.367 |
| B7-O9 | 1.355 |
| C6-C10 | 1.532 |
| C10-N11 | 1.467 |
| N11-S12 | 1.632 |
| S12=O13 | 1.428 |
| S12=O14 | 1.438 |
| S12-C15 | 1.789 |
| C15-C16 | 1.539 |
| C16-C17 | 1.530 |
| C17-C18 | 1.530 |
| C18-C19 | 1.537 |
| C19-C20 | 1.534 |
| C20-C21 | 1.525 |
| C21-C22 | 1.525 |
| C10-N23 | 1.462 |
| N23-C3 | 1.470 |
| C22-C15 | 1.530 |
| C1-H24 | 1.091 |
| C1-H25 | 1.089 |
| C1-H26 | 1.089 |
| C2-H27 | 1.091 |
| C2-H28 | 1.096 |
| C3-H29 | 1.097 |
| C4-H30 | 1.097 |
| C4-H31 | 1.091 |
| C5-H32 | 1.093 |
| C5-H33 | 1.091 |
| C6-H34 | 1.094 |
| O8-H35 | 0.960 |
| O9-H36 | 0.966 |
| C10-H37 | 1.094 |
| N11-H38 | 1.010 |
| C15-H39 | 1.089 |
| C16-H40 | 1.091 |
| C16-H41 | 1.090 |
| C17-H42 | 1.094 |
| C17-H43 | 1.092 |
| C18-H44 | 1.093 |
| C18-H45 | 1.091 |
| C19-H46 | 1.092 |
| C19-H47 | 1.091 |
| C20-H48 | 1.093 |
| C20-H49 | 1.093 |
| C21-H50 | 1.092 |
| C21-H51 | 1.091 |
| C22-H52 | 1.093 |
| C22-H53 | 1.092 |
| N23-H54 | 1.017 |

| angle | value (degrees) |
| --- | --- |
| C1-C2-C3 | 113.8 |
| C2-C3-C4 | 113.3 |
| C2-C3-N23 | 108.2 |
| C4-C3-N23 | 111.4 |
| C3-C4-C5 | 111.2 |
| C4-C5-C6 | 112.3 |
| C5-C6-B7 | 112.1 |
| C5-C6-C10 | 107.0 |
| B7-C6-C10 | 111.8 |
| C6-B7-O8 | 117.3 |
| C6-B7-O9 | 124.2 |
| O8-B7-O9 | 118.5 |
| C6-C10-N11 | 113.7 |
| C6-C10-N23 | 114.0 |

CC[C@H]1CC[C@@H](B(O)O)[C@H](NS(=O)(=O)C2CCCCCCC2)N1

| bond | length (Å) |
| --- | --- |
| C1-C2 | 1.524 |
| C2-C3 | 1.525 |
| C3-C4 | 1.524 |
| C4-C5 | 1.527 |
| C5-C6 | 1.543 |
| C6-B7 | 1.599 |
| B7-O8 | 1.351 |
| B7-O9 | 1.367 |
| C6-C10 | 1.530 |
| C10-N11 | 1.477 |
| N11-S12 | 1.638 |
| S12=O13 | 1.435 |
| S12=O14 | 1.431 |
| S12-C15 | 1.789 |
| C15-C16 | 1.525 |
| C16-C17 | 1.534 |
| C17-C18 | 1.536 |
| C18-C19 | 1.530 |
| C19-C20 | 1.530 |
| C20-C21 | 1.536 |
| C21-C22 | 1.533 |
| C10-N23 | 1.456 |
| N23-C3 | 1.468 |
| C22-C15 | 1.525 |
| C1-H24 | 1.089 |
| C1-H25 | 1.089 |
| C1-H26 | 1.089 |
| C2-H27 | 1.093 |
| C2-H28 | 1.092 |
| C3-H29 | 1.101 |
| C4-H30 | 1.091 |
| C4-H31 | 1.091 |
| C5-H32 | 1.091 |
| C5-H33 | 1.096 |
| C6-H34 | 1.094 |
| O8-H35 | 0.975 |
| O9-H36 | 0.956 |
| C10-H37 | 1.089 |
| N11-H38 | 1.009 |
| C15-H39 | 1.093 |
| C16-H40 | 1.090 |
| C16-H41 | 1.092 |
| C17-H42 | 1.089 |
| C17-H43 | 1.091 |
| C18-H44 | 1.094 |
| C18-H45 | 1.091 |
| C19-H46 | 1.092 |
| C19-H47 | 1.095 |
| C20-H48 | 1.094 |
| C20-H49 | 1.091 |
| C21-H50 | 1.091 |
| C21-H51 | 1.089 |
| C22-H52 | 1.091 |
| C22-H53 | 1.093 |
| N23-H54 | 1.014 |

| angle | value (degrees) |
| --- | --- |
| C1-C2-C3 | 115.2 |
| C2-C3-C4 | 113.7 |
| C2-C3-N23 | 109.6 |
| C4-C3-N23 | 108.9 |
| C3-C4-C5 | 110.9 |
| C4-C5-C6 | 111.0 |
| C5-C6-B7 | 110.3 |
| C5-C6-C10 | 109.5 |
| B7-C6-C10 | 111.0 |
| C6-B7-O8 | 121.7 |
| C6-B7-O9 | 121.4 |
| O8-B7-O9 | 116.8 |
| C6-C10-N11 | 109.1 |
| C6-C10-N23 | 108.9 |

NS(=O)(=O)c1nc(CS(=O)(=O)c2ncccc2CO)nnc1Cl

| bond | length (Å) |
| --- | --- |
| N1-S2 | 1.613 |
| S2=O3 | 1.416 |
| S2=O4 | 1.421 |
| S2-C5 | 1.806 |
| C5:N6 | 1.312 |
| N6:C7 | 1.340 |
| C7-C8 | 1.494 |
| C8-S9 | 1.798 |
| S9=O10 | 1.425 |
| S9=O11 | 1.436 |
| S9-C12 | 1.790 |
| C12:N13 | 1.330 |
| N13:C14 | 1.330 |
| C14:C15 | 1.390 |
| C15:C16 | 1.385 |
| C16:C17 | 1.396 |
| C17-C18 | 1.514 |
| C18-O19 | 1.419 |
| C7:N20 | 1.330 |
| N20:N21 | 1.332 |
| N21:C22 | 1.320 |
| C22-Cl23 | 1.712 |
| C22:C5 | 1.406 |
| C17:C12 | 1.399 |
| N1-H24 | 1.018 |
| N1-H25 | 1.009 |
| C8-H26 | 1.090 |
| C8-H27 | 1.085 |
| C14-H28 | 1.081 |
| C15-H29 | 1.080 |
| C16-H30 | 1.082 |
| C18-H31 | 1.088 |
| C18-H32 | 1.089 |
| O19-H33 | 0.968 |

| angle | value (degrees) |
| --- | --- |
| N1-S2-O3 | 107.7 |
| N1-S2-O4 | 108.2 |
| N1-S2-C5 | 104.0 |
| O3-S2-O4 | 123.2 |
| O3-S2-C5 | 105.4 |
| O4-S2-C5 | 106.7 |
| S2-C5-N6 | 116.1 |
| S2-C5-C22 | 124.5 |
| N6-C5-C22 | 119.3 |
| C5-N6-C7 | 116.4 |
| N6-C7-C8 | 117.6 |
| N6-C7-N20 | 125.6 |
| C8-C7-N20 | 116.7 |
| C7-C8-S9 | 111.2 |